# Calculated bond strengths (isolated molecules, 298.15 K, machine-learned potential, ±0.02 eV)

## CCC(=O)CCN

bond	radicals formed	bond dissociation enthalpy (eV)
C-H	[CH2]CC(=O)CCN + hydrogen atom ([H])	4.408
N-H	CCC(=O)CC[NH] + hydrogen atom ([H])	4.375
C-H	CCC(=O)[CH]CN + hydrogen atom ([H])	4.062
C-H	CCC(=O)C[CH]N + hydrogen atom ([H])	3.989
C-H	C[CH]C(=O)CCN + hydrogen atom ([H])	3.964
C-N	[CH2]CC(=O)CC + amino radical ([NH2])	3.769
C-C	CC[C]=O + [CH2]CN	3.707
C-C	methyl radical ([CH3]) + [CH2]C(=O)CCN	3.669
C-C	ethyl radical ([CH2]C) + NCC[C]=O	3.655
C-C	[CH2]C(=O)CC + [CH2]N	3.394

## COCC(N)CC=O

bond	radicals formed	bond dissociation enthalpy (eV)
N-H	COCC([NH])CC=O + hydrogen atom ([H])	4.420
C-H	[CH2]OCC(N)CC=O + hydrogen atom ([H])	4.181
C-H	CO[CH]C(N)CC=O + hydrogen atom ([H])	4.177
C-H	COC[C](N)CC=O + hydrogen atom ([H])	4.003
C-H	COCC(N)[CH]C=O + hydrogen atom ([H])	3.963
C-H	COCC(N)C[C]=O + hydrogen atom ([H])	3.863
C-N	COC[CH]CC=O + amino radical ([NH2])	3.803
C-O	methoxy radical (C[O]) + [CH2]C(N)CC=O	3.751
C-C	[CH2]C(N)COC + formyl radical ([CH]=O)	3.656
C-O	methyl radical ([CH3]) + NC(C[O])CC=O	3.637
C-C	[CH2]OC + N[CH]CC=O	3.467
C-C	COC[CH]N + [CH2]C=O	3.325

## C#CC=CNC(C)C=C

bond	radicals formed	bond dissociation enthalpy (eV)
C-C	[C]#C + [CH]=CNC(C)C=C	6.209
C-H	[C]#CC=CNC(C)C=C + hydrogen atom ([H])	5.057
C-H	[CH]=CC(C)NC=CC#C + hydrogen atom ([H])	4.824
C-H	C#CC=[C]NC(C)C=C + hydrogen atom ([H])	4.758
C-H	C#CC=CNC(C)[C]=C + hydrogen atom ([H])	4.742
C-N	[CH]=CC#C + C=CC(C)[NH]	4.599
C-H	C#C[C]=CNC(C)C=C + hydrogen atom ([H])	4.547
C-H	C#CC=CNC([CH2])C=C + hydrogen atom ([H])	4.444
C-C	C#CC=CN[CH]C + vinyl radical ([CH]=C)	3.970
N-H	C#CC=C[N]C(C)C=C + hydrogen atom ([H])	3.621
C-H	C#CC=CN[C](C)C=C + hydrogen atom ([H])	3.537
C-C	C#CC=CN[CH]C=C + methyl radical ([CH3])	2.917
C-N	C#CC=C[NH] + C=C[CH]C	2.382

## C#Cc1coc(CC)n1

bond	radicals formed	bond dissociation enthalpy (eV)
C-C	[C]#C + CCc1n[c]co1	6.273
C-H	[C]#Cc1coc(CC)n1 + hydrogen atom ([H])	5.634
C-H	C#Cc1[c]oc(CC)n1 + hydrogen atom ([H])	5.279
C-C	C#Cc1co[c]n1 + ethyl radical ([CH2]C)	4.894
C-H	C#Cc1coc(C[CH2])n1 + hydrogen atom ([H])	4.444
C-H	C#Cc1coc([CH]C)n1 + hydrogen atom ([H])	3.776
C-C	C#Cc1coc([CH2])n1 + methyl radical ([CH3])	3.404

## COC(=O)CCCS

bond	radicals formed	bond dissociation enthalpy (eV)
C-O	methoxy radical (C[O]) + O=[C]CCCS	4.366
C-H	[CH2]OC(=O)CCCS + hydrogen atom ([H])	4.312
C-H	COC(=O)C[CH]CS + hydrogen atom ([H])	4.284
C-H	COC(=O)[CH]CCS + hydrogen atom ([H])	4.112
C-C	CO[C]=O + [CH2]CCS	4.095
C-H	COC(=O)CC[CH]S + hydrogen atom ([H])	4.089
C-O	methyl radical ([CH3]) + [O]C(=O)CCCS	3.822
S-H	COC(=O)CCC[S] + hydrogen atom ([H])	3.765
C-C	[CH2]C(=O)OC + [CH2]CS	3.721
C-C	[CH2]CC(=O)OC + [CH2]S	3.646
C-S	[CH2]CCC(=O)OC + sulfanyl radical ([SH])	3.281

## C=CCNS(=O)(=O)CF

bond	radicals formed	bond dissociation enthalpy (eV)
C-H	[CH]=CCNS(=O)(=O)CF + hydrogen atom ([H])	4.842
C-H	C=[C]CNS(=O)(=O)CF + hydrogen atom ([H])	4.741
C-F	[CH2]S(=O)(=O)NCC=C + fluorine atom ([F])	4.727
N-H	C=CC[N]S(=O)(=O)CF + hydrogen atom ([H])	4.443
C-H	C=CCNS(=O)(=O)[CH]F + hydrogen atom ([H])	4.358
C-C	vinyl radical ([CH]=C) + [CH2]NS(=O)(=O)CF	4.153
C-H	C=C[CH]NS(=O)(=O)CF + hydrogen atom ([H])	3.510
C-N	allyl radical ([CH2]C=C) + [NH]S(=O)(=O)CF	3.345
N-S	C=CC[NH] + O=[S](=O)CF	3.325
C-S	C=CCN[S](=O)=O + [CH2]F	3.048